## Calculated conformers (isolated molecules, atoms numbered as in the SMILES, hydrogens last, ±0.1 kcal/mol)

### CC(=O)N[C@@H]1C[C@@H](S(N)(=O)=O)CC[C@H]2SCCC[C@@]12CN

{"conformer": "1", "shape": "C1-C2-N4-C5 -177°; C2-N4-C5-C6 -75°; C6-C7-S8-N9 56°; C7-S8-N9-H30 -109°; C18-C19-C20-N21 48°; C13 on C14 equatorial; C20 on C19 equatorial; C5 on C19 axial; hydrogen bond N4-H···N21 1.94 Å", "relative_energy_kcal_per_mol": 0.00}
{"conformer": "2", "shape": "C1-C2-N4-C5 177°; C2-N4-C5-C6 -117°; C6-C7-S8-N9 -175°; C7-S8-N9-H30 119°; C18-C19-C20-N21 160°; C13 on C14 equatorial; C20 on C19 equatorial; C5 on C19 axial; hydrogen bond N4-H···N21 2.26 Å", "relative_energy_kcal_per_mol": 1.26}
{"conformer": "3", "shape": "C1-C2-N4-C5 -177°; C2-N4-C5-C6 -77°; C6-C7-S8-N9 -177°; C7-S8-N9-H30 119°; C18-C19-C20-N21 48°; C13 on C14 equatorial; C20 on C19 equatorial; C5 on C19 axial; hydrogen bond N4-H···N21 1.94 Å", "relative_energy_kcal_per_mol": 1.38}
{"conformer": "4", "shape": "C1-C2-N4-C5 170°; C2-N4-C5-C6 -119°; C6-C7-S8-N9 59°; C7-S8-N9-H30 119°; C18-C19-C20-N21 -66°; C13 on C14 equatorial; C20 on C19 equatorial; C5 on C19 axial", "relative_energy_kcal_per_mol": 1.49}
{"conformer": "5", "shape": "C1-C2-N4-C5 172°; C2-N4-C5-C6 -104°; C6-C7-S8-N9 -170°; C7-S8-N9-H30 -118°; C18-C19-C20-N21 -61°; C13 on C14 equatorial; C20 on C19 equatorial; C5 on C19 axial", "relative_energy_kcal_per_mol": 1.52}

### CC(=O)N[C@@H]1C[C@H](S(N)(=O)=O)CC[C@@H]2SCCC[C@@]21CN

{"conformer": "1", "shape": "C1-C2-N4-C5 -175°; C2-N4-C5-C6 -72°; C6-C7-S8-N9 171°; C7-S8-N9-H30 -109°; C18-C19-C20-N21 -41°; C13 on C14 axial; C20 on C19 axial; C5 on C19 equatorial; hydrogen bond N4-H···N21 1.96 Å", "relative_energy_kcal_per_mol": 0.00}
{"conformer": "2", "shape": "C1-C2-N4-C5 175°; C2-N4-C5-C6 -123°; C6-C7-S8-N9 64°; C7-S8-N9-H30 -127°; C18-C19-C20-N21 -179°; C13 on C14 axial; C20 on C19 axial; C5 on C19 equatorial; hydrogen bond N21-H···O3 2.22 Å", "relative_energy_kcal_per_mol": 0.64}
{"conformer": "3", "shape": "C1-C2-N4-C5 -174°; C2-N4-C5-C6 -73°; C6-C7-S8-N9 -68°; C7-S8-N9-H30 119°; C18-C19-C20-N21 -41°; C13 on C14 axial; C20 on C19 axial; C5 on C19 equatorial; hydrogen bond N4-H···N21 1.96 Å", "relative_energy_kcal_per_mol": 1.03}

### C=C[C@@H](O)C[C@@H](C=C)C(C)=O

{"conformer": "1", "shape": "C1-C2-C3-O4 122°; C2-C3-O4-H16 -54°; C2-C3-C5-C6 -171°; C3-C5-C6-C7 -178°; C5-C6-C7-C8 -123°", "relative_energy_kcal_per_mol": 0.00}
{"conformer": "2", "shape": "C1-C2-C3-O4 2°; C2-C3-O4-H16 -161°; C2-C3-C5-C6 -171°; C3-C5-C6-C7 -175°; C5-C6-C7-C8 -122°; hydrogen bond O4-H···O11 2.10 Å", "relative_energy_kcal_per_mol": 0.81}
{"conformer": "3", "shape": "C1-C2-C3-O4 -9°; C2-C3-O4-H16 -57°; C2-C3-C5-C6 179°; C3-C5-C6-C7 172°; C5-C6-C7-C8 104°", "relative_energy_kcal_per_mol": 0.98}
{"conformer": "4", "shape": "C1-C2-C3-O4 133°; C2-C3-O4-H16 171°; C2-C3-C5-C6 -68°; C3-C5-C6-C7 168°; C5-C6-C7-C8 -125°", "relative_energy_kcal_per_mol": 1.12}
{"conformer": "5", "shape": "C1-C2-C3-O4 122°; C2-C3-O4-H16 -53°; C2-C3-C5-C6 -171°; C3-C5-C6-C7 177°; C5-C6-C7-C8 8°", "relative_energy_kcal_per_mol": 1.32}

### CCc1ccc(C(=O)n2ccc(C)c2[C@@H](O)C2CCCCC2)cc1

{"conformer": "1", "shape": "C1-C2-C3-C4 -88°; C5-C6-C7-O8 34°; C6-C7-N9-C10 32°; C12-C14-C15-O16 115°; C14-C15-O16-H38 58°; C15 on C17 equatorial; hydrogen bond O16-H···O8 1.89 Å", "relative_energy_kcal_per_mol": 0.00}
{"conformer": "2", "shape": "C1-C2-C3-C4 82°; C5-C6-C7-O8 33°; C6-C7-N9-C10 31°; C12-C14-C15-O16 114°; C14-C15-O16-H38 59°; C15 on C17 axial; hydrogen bond O16-H···O8 1.88 Å", "relative_energy_kcal_per_mol": 1.31}
{"conformer": "3", "shape": "C1-C2-C3-C4 177°; C5-C6-C7-O8 134°; C6-C7-N9-C10 -19°; C12-C14-C15-O16 131°; C14-C15-O16-H38 73°; C15 on C17 equatorial; hydrogen bond O16-H···O8 1.91 Å", "relative_energy_kcal_per_mol": 2.68}
{"conformer": "4", "shape": "C1-C2-C3-C4 88°; C5-C6-C7-O8 -44°; C6-C7-N9-C10 -13°; C12-C14-C15-O16 128°; C14-C15-O16-H38 72°; C15 on C17 axial; hydrogen bond O16-H···O8 1.89 Å", "relative_energy_kcal_per_mol": 3.61}
{"conformer": "5", "shape": "C1-C2-C3-C4 86°; C5-C6-C7-O8 -32°; C6-C7-N9-C10 136°; C12-C14-C15-O16 -44°; C14-C15-O16-H38 -55°; C15 on C17 equatorial", "relative_energy_kcal_per_mol": 5.96}

### Cl[C@@H]1NC[C@@H](CCCc2cncs2)C[C@@H]1Br

{"conformer": "1", "shape": "C4-C5-C6-C7 176°; C5-C6-C7-C8 57°; C6-C7-C8-C9 57°; C7-C8-C9-C10 -119°; Cl1 on C2 axial; C6 on C5 axial; Br16 on C15 equatorial", "relative_energy_kcal_per_mol": 0.00}
{"conformer": "2", "shape": "C4-C5-C6-C7 -67°; C5-C6-C7-C8 -59°; C6-C7-C8-C9 -58°; C7-C8-C9-C10 -86°; Cl1 on C2 axial; C6 on C5 axial; Br16 on C15 equatorial", "relative_energy_kcal_per_mol": 0.99}
{"conformer": "3", "shape": "C4-C5-C6-C7 -69°; C5-C6-C7-C8 -178°; C6-C7-C8-C9 63°; C7-C8-C9-C10 76°; Cl1 on C2 axial; C6 on C5 axial; Br16 on C15 equatorial", "relative_energy_kcal_per_mol": 1.04}
{"conformer": "4", "shape": "C4-C5-C6-C7 -77°; C5-C6-C7-C8 -90°; C6-C7-C8-C9 61°; C7-C8-C9-C10 -103°; Cl1 on C2 axial; C6 on C5 axial; Br16 on C15 equatorial", "relative_energy_kcal_per_mol": 1.18}

### Cl[C@@H]1NC[C@@H](CCCc2cncs2)C[C@H]1Br

{"conformer": "1", "shape": "C4-C5-C6-C7 -175°; C5-C6-C7-C8 180°; C6-C7-C8-C9 61°; C7-C8-C9-C10 -116°; Cl1 on C2 equatorial; C6 on C5 equatorial; Br16 on C15 equatorial", "relative_energy_kcal_per_mol": 0.00}
{"conformer": "2", "shape": "C4-C5-C6-C7 -60°; C5-C6-C7-C8 -58°; C6-C7-C8-C9 -55°; C7-C8-C9-C10 117°; Cl1 on C2 equatorial; C6 on C5 equatorial; Br16 on C15 equatorial", "relative_energy_kcal_per_mol": 0.19}
{"conformer": "3", "shape": "C4-C5-C6-C7 -63°; C5-C6-C7-C8 -173°; C6-C7-C8-C9 62°; C7-C8-C9-C10 -117°; Cl1 on C2 equatorial; C6 on C5 equatorial; Br16 on C15 equatorial", "relative_energy_kcal_per_mol": 0.23}
{"conformer": "4", "shape": "C4-C5-C6-C7 -176°; C5-C6-C7-C8 58°; C6-C7-C8-C9 58°; C7-C8-C9-C10 83°; Cl1 on C2 equatorial; C6 on C5 equatorial; Br16 on C15 equatorial", "relative_energy_kcal_per_mol": 0.55}
{"conformer": "5", "shape": "C4-C5-C6-C7 -67°; C5-C6-C7-C8 -177°; C6-C7-C8-C9 -180°; C7-C8-C9-C10 113°; Cl1 on C2 equatorial; C6 on C5 equatorial; Br16 on C15 equatorial", "relative_energy_kcal_per_mol": 0.64}